Geometry, computed (gas phase, Å, at the energy minimum):

41
C13H19F2N5OS
C -0.0510 2.7319 -3.3479
S -0.5230 3.6734 -5.5924
H 1.8934 -0.8701 4.1485
N 1.9731 0.3441 0.0436
H -1.9287 -1.8540 0.8872
H 0.8044 -1.1564 5.5089
C -0.5562 0.6507 0.2650
H 0.6487 -2.1210 4.0361
H -0.6902 -0.4572 -1.5073
C 0.5261 -1.6115 -0.2453
C -1.8270 -1.6618 -0.1800
N 0.1341 -2.7727 -1.0398
O 0.0559 -0.1193 2.4438
C 0.8725 1.8724 -1.4320
N -0.1847 2.1123 -2.1025
H 0.6276 -1.8469 0.8223
H -1.6083 -3.8292 -0.3676
H 1.7104 -0.6839 -1.7659
H -1.3097 1.3260 -0.1434
C 0.8725 -1.1288 4.4228
H -1.7798 -2.9928 -1.9074
C -1.0977 2.8897 -4.2213
H -2.1155 2.5755 -4.0719
H 1.0277 2.0731 0.6345
C -0.0986 -0.1144 3.8764
C 1.7885 -0.9065 -0.6986
C -0.6744 -0.6979 -0.4384
C -1.3382 -2.9239 -0.9129
C 0.8320 1.2513 -0.0607
H 0.6126 -3.6082 -0.7386
H 1.8699 2.1148 -1.7994
N 1.1311 3.2462 -3.8151
H -2.7854 -1.3057 -0.5530
H -1.1267 -0.3728 4.1240
F -0.7379 1.9518 2.2152
C -0.8098 0.6617 1.7565
H 2.1194 0.1269 1.0209
H 0.1136 0.8855 4.2509
H 2.6773 -1.5216 -0.5578
F -2.0979 0.2933 2.0218
N 1.0499 3.7757 -4.9790
SMILES: CCOC(F)(F)[C@@H]1[C@@H]2CCN[C@H]2CN[C@H]1/C=N/c1csnn1

29
C9H17NO2
C 2.4466 -2.5710 0.8527
C 0.1807 0.9956 -0.7181
C 1.7619 -1.0112 -1.0041
N -2.1889 0.6696 -0.1147
H -3.0208 1.3588 2.8825
H 0.3991 1.0300 0.3552
H 0.8835 3.0715 -1.0330
C 1.3996 0.4072 -1.4403
H 1.0467 -0.9570 1.0291
C -1.0922 0.1878 -0.9256
H 2.6005 -2.6779 1.9251
H -1.3925 0.2279 -1.9720
H 1.7075 -3.3123 0.5478
C -2.2872 0.3090 1.1895
H -4.1273 0.1583 2.2316
H -2.7083 1.4608 -0.4498
H 1.2146 0.4211 -2.5181
H -3.9383 1.7124 1.4014
C 1.9760 -1.1685 0.4957
H 2.7124 -0.4333 0.8335
O -1.0157 2.8680 -1.6479
C -3.4187 0.9388 1.9624
C -0.0015 2.4213 -1.1622
H -0.9175 -0.8488 -0.6490
O -1.5221 -0.4954 1.7005
H 0.9883 -1.7110 -1.3296
H 2.6730 -1.3058 -1.5310
H 2.2556 1.0647 -1.2628
H 3.3849 -2.8107 0.3510
SMILES: CCCC[C@@H](C=O)CNC(C)=O

25
C10H13NS
H -1.8257 0.5982 1.2724
H -0.8024 3.4957 2.8574
C 2.2203 -2.5665 -2.3618
H -1.3219 -1.4899 -0.0797
N 0.4677 2.1817 3.8270
C -0.9229 1.0210 0.8377
H 3.2881 -2.7185 -2.3891
H -1.4149 0.3781 -2.5342
H 0.2330 2.5403 4.7427
H 0.6218 1.1871 3.9282
C 1.3498 -3.1939 -3.2054
H -2.6442 0.2812 -1.1857
H 0.6707 2.3577 1.1112
C 0.2022 -1.6714 -1.6203
C -1.6158 0.1662 -1.4947
C -0.6293 2.4182 2.8862
H -1.5743 1.9443 3.1756
S -0.2682 -2.7231 -2.9021
C -0.5443 0.5268 -0.4958
C -0.8078 -0.9204 -0.8444
H 1.5735 -3.8964 -3.9901
H 0.3623 0.9468 -0.9097
C -0.2391 1.9368 1.5266
C 1.5597 -1.6946 -1.4525
H 2.0617 -1.1055 -0.6994
SMILES: NC/C=C/[C@@H]1C[C@H]1c1cccs1

25
C10H13NS
H -1.3958 2.2871 -0.1666
C -0.6756 1.8814 -0.8605
C 0.8258 2.0049 3.3982
C -0.1745 -0.3297 -2.0771
C 0.6136 1.3577 -0.3077
H -0.3927 3.0138 1.8462
C 1.7464 0.9989 3.4283
H 2.2851 0.6140 4.2774
C -0.4422 0.3921 -0.8222
H -0.8530 -4.4172 -0.6970
C 0.3318 2.2503 2.0859
H -1.5304 -2.0683 -0.5526
H -2.1250 -2.9001 -1.9811
H 0.5169 2.5540 4.2740
H 1.4805 1.4588 -0.9480
N -0.3700 -3.7336 -1.2642
S 2.0088 0.3421 1.8679
C 0.8817 1.4270 1.1420
H -0.2107 -1.9903 -3.3343
H 0.4625 -3.4637 -0.7565
H 0.3581 0.2434 -2.8303
C -0.5041 -1.5921 -2.3704
C -1.2181 -2.5577 -1.4789
H -0.6440 2.3645 -1.8258
H -0.9753 -0.1377 -0.0466
SMILES: NC/C=C\[C@@H]1C[C@H]1c1cccs1

35
C15H18O2
H -2.9541 -0.1628 0.9776
H 0.6220 0.5904 2.3716
C 1.0300 1.5211 1.9819
H 0.5458 -3.0814 1.5219
H 1.9479 -0.6463 0.6119
H 1.2201 3.5861 0.1659
H 1.0187 -4.6832 -2.4369
H 3.2422 0.5516 0.5942
C -0.1927 -1.8804 -0.0824
C 0.8516 -4.0166 -0.3992
C -2.9749 1.8332 0.1178
O -0.3012 1.8161 -1.2838
H 0.3352 2.3292 2.2141
C 0.6789 -3.8988 -1.7767
H -2.3738 2.5826 -0.3771
C -0.0271 1.2094 -0.2678
H 1.3267 -4.8945 0.0150
H 2.3883 0.1558 -0.9008
H 2.0938 2.7121 -1.0869
O -0.5886 -0.9289 0.8313
C -2.3389 0.5833 0.4868
C -0.3826 -1.7486 -1.4522
C 0.4190 -3.0108 0.4511
C 0.0625 -2.7677 -2.2927
H -4.7347 2.9981 0.0807
C 1.2906 1.4380 0.4763
C 2.2689 0.2954 0.1739
H -4.8948 1.3191 0.8378
C -1.0451 0.2702 0.3182
H -0.0826 -2.6683 -3.3592
C 1.8931 2.7495 -0.0187
H -0.8697 -0.8751 -1.8610
H 1.9687 1.7252 2.4977
C -4.2719 2.0636 0.3599
H 2.8288 2.9334 0.5095
SMILES: C=C/C=C(/Oc1ccccc1)C(=O)C(C)(C)C

35
C15H18O2
H 2.3022 2.9132 1.0541
C -2.2580 -1.2719 2.8635
C -2.3968 0.0640 -2.0811
O -0.7061 0.5957 0.1781
C 1.3193 0.5466 -1.2512
H -4.2141 -0.2898 -3.0996
C -3.1401 -0.2006 -3.1644
C 1.6595 2.5038 0.2737
C -1.3893 -2.8542 1.2808
C -1.8027 -0.2260 2.0740
H -1.9510 0.8053 2.3609
H 3.6491 1.9067 -1.5306
H 2.9354 0.5296 1.7924
C -0.9272 -1.8158 0.4753
H -0.4174 -2.0274 -0.4527
C 3.6122 1.2622 -0.6542
H 1.6836 3.1898 -0.5739
C -0.1655 0.4037 -1.0790
C -2.0540 -2.5923 2.4715
H -2.6828 -0.3367 -4.1353
H 4.0259 0.2959 -0.9356
C -0.9566 0.1831 -2.1429
H 4.2360 1.6967 0.1274
H -2.8726 0.1944 -1.1178
H 0.6435 2.4561 0.6568
C 2.1862 1.1226 -0.1312
C -1.1400 -0.5048 0.8823
H 2.4694 -0.8354 0.7795
H -2.4106 -3.4050 3.0868
C 2.1919 0.1768 1.0767
H -2.7754 -1.0534 3.7870
H 1.2306 0.1391 1.5813
H -0.4624 0.0824 -3.1002
O 1.8021 0.2207 -2.3183
H -1.2245 -3.8749 0.9661
SMILES: C=C/C=C(\Oc1ccccc1)C(=O)C(C)(C)C